Conformers, calculated (isolated molecules, atoms numbered as in the SMILES, hydrogens last, ±0.1 kcal/mol)

CC(=O)[C@H]1[C@@H](Br)[C@H]1CO:

conformer	shape	energy above the lowest (kcal/mol)
1	C1-C2-C4-C5 84°; C5-C7-C8-O9 147°; C7-C8-O9-H18 -74°; hydrogen bond O9-H···O3 2.06 Å	0.00
2	C1-C2-C4-C5 110°; C5-C7-C8-O9 -84°; C7-C8-O9-H18 75°	2.17
3	C1-C2-C4-C5 113°; C5-C7-C8-O9 -97°; C7-C8-O9-H18 170°	3.13
4	C1-C2-C4-C5 99°; C5-C7-C8-O9 28°; C7-C8-O9-H18 60°; hydrogen bond O9-H···O3 1.84 Å	4.11
5	C1-C2-C4-C5 -149°; C5-C7-C8-O9 -79°; C7-C8-O9-H18 67°	4.49

CC(=O)[C@H]1[C@@H](Br)[C@@H]1CO:

conformer	shape	energy above the lowest (kcal/mol)
1	C1-C2-C4-C5 114°; C5-C7-C8-O9 -37°; C7-C8-O9-H18 176°	0.00
2	C1-C2-C4-C5 116°; C5-C7-C8-O9 -35°; C7-C8-O9-H18 91°	0.72
3	C1-C2-C4-C5 120°; C5-C7-C8-O9 87°; C7-C8-O9-H18 -52°	0.90
4	C1-C2-C4-C5 -65°; C5-C7-C8-O9 -153°; C7-C8-O9-H18 61°	2.26
5	C1-C2-C4-C5 -67°; C5-C7-C8-O9 87°; C7-C8-O9-H18 -56°	2.37

CC(=O)[C@H]1[C@H](C#Cn2nnc(C)n2)CO[C@H](Br)[C@@]1(N)S(C)(=O)=O:

conformer	shape	energy above the lowest (kcal/mol)
1	C1-C2-C4-C5 -21°; C16-C18-N19-H35 -176°; C16-C18-S20-C21 -53°; C2 on C4 equatorial; C6 on C5 equatorial; Br17 on C16 axial; N19 on C18 equatorial; S20 on C18 axial	0.00
2	C1-C2-C4-C5 -21°; C16-C18-N19-H35 -57°; C16-C18-S20-C21 -54°; C2 on C4 equatorial; C6 on C5 equatorial; Br17 on C16 axial; N19 on C18 equatorial; S20 on C18 axial	0.12
3	C1-C2-C4-C5 -22°; C16-C18-N19-H35 -58°; C16-C18-S20-C21 -53°; C2 on C4 equatorial; C6 on C5 equatorial; Br17 on C16 axial; N19 on C18 equatorial; S20 on C18 axial	0.16
4	C1-C2-C4-C5 150°; C16-C18-N19-H35 -66°; C16-C18-S20-C21 -50°; C2 on C4 equatorial; C6 on C5 equatorial; Br17 on C16 axial; N19 on C18 equatorial; S20 on C18 axial	3.36

CC(=O)[C@H]1[C@H](C#Cn2nnc(C)n2)CO[C@@H](Br)[C@]1(N)S(C)(=O)=O:

conformer	shape	energy above the lowest (kcal/mol)
1	C1-C2-C4-C5 121°; C16-C18-N19-H35 -59°; C16-C18-S20-C21 65°; hydrogen bond N19-H···O3 2.22 Å	0.00
2	C1-C2-C4-C5 109°; C16-C18-N19-H35 139°; C16-C18-S20-C21 84°; C2 on C4 equatorial; C6 on C5 equatorial; Br17 on C16 equatorial; N19 on C18 axial; S20 on C18 equatorial; hydrogen bond N19-H···O3 2.00 Å	0.10
3	C1-C2-C4-C5 121°; C16-C18-N19-H35 -59°; C16-C18-S20-C21 64°; hydrogen bond N19-H···O3 2.21 Å	0.20
4	C1-C2-C4-C5 119°; C16-C18-N19-H35 144°; C16-C18-S20-C21 71°; hydrogen bond N19-H···O3 2.09 Å	1.74